Geometry, computed (isolated molecules, Å, at the energy minimum)

26
C11H11NO3
O 1.299 -0.136 -1.746
H -0.021 2.205 -1.285
C -0.446 -2.275 -1.365
C 0.410 0.158 3.098
H 0.463 -2.490 -1.922
H -1.704 -0.220 3.130
C -0.602 1.358 -1.659
H -1.453 2.174 -3.541
C 0.524 0.205 4.528
C -0.834 -0.074 2.507
H 2.299 0.425 0.296
H 2.500 0.514 2.771
H -1.250 -2.916 -1.710
C -0.677 1.492 -3.158
N 0.616 0.245 5.682
H 1.197 0.032 -2.695
H -1.606 1.448 -1.244
C 0.191 0.063 0.325
C -0.936 -0.119 1.126
C 0.035 0.051 -1.187
H -1.892 -0.316 0.659
O -0.882 -0.941 -1.596
C 1.428 0.293 0.920
H -0.268 -2.455 -0.303
C 1.541 0.340 2.303
O 0.068 0.937 -3.934

Structure: CO[C@@](O)(CC=O)c1ccc(C#N)cc1

30
C11H10N4O4S
N 0.083 -3.744 0.485
C -0.424 -1.456 1.027
H 0.552 -2.145 -0.758
H -1.640 -3.520 -0.658
H 0.332 -4.052 1.418
H 0.371 2.843 1.505
C 0.819 4.279 -1.552
S 1.017 0.645 -2.878
O 0.607 0.530 0.336
C 0.527 2.920 0.438
O 0.770 -1.954 2.981
O -1.543 0.229 -0.299
N 1.131 3.021 -3.659
C 0.926 3.096 -2.293
C -0.575 -0.137 0.297
C 0.835 1.839 -1.678
H -1.956 -2.468 2.168
C -1.719 -2.280 1.122
H 1.592 -2.267 0.670
C 0.577 -2.392 0.306
N 0.038 -1.148 2.432
N 1.201 1.840 -4.108
C 0.620 4.176 -0.191
H 0.894 5.233 -2.050
H -2.546 -1.737 0.673
H 0.534 5.069 0.409
C -1.367 -3.595 0.396
C 0.634 1.767 -0.300
H -1.875 -4.458 0.817
O -0.415 -0.138 2.946

Structure: O=C(Oc1cccc2nnsc12)[C@@]1([N+](=O)[O-])CCNC1